# Computed bond dissociation enthalpy by substituent (isolated molecules, 298.15 K, ±0.5 kcal/mol)

substituent: molecule | product | bond dissociation enthalpy (kcal/mol)
trimethylsilyl: C[Si](C)(C)C(=O)CCC(=O)Br | C[Si](C)(C)[C]=O + [CH2]CC(=O)Br | 76.0
H: O=CCCC(=O)Br | [CH]=O + [CH2]CC(=O)Br | 84.2
methyl: CC(=O)CCC(=O)Br | C[C]=O + [CH2]CC(=O)Br | 84.9
dimethylamino: CN(C)C(=O)CCC(=O)Br | CN(C)[C]=O + [CH2]CC(=O)Br | 86.6
trifluoromethyl: O=C(Br)CCC(=O)C(F)(F)F | [CH2]CC(=O)Br + O=[C]C(F)(F)F | 88.3